Computed positions (pm), relaxed positions (pm), forces (nN, ±0.014) and work on the way back, half of force times distance (zJ), distorted molecules. Atoms in the order of the SMILES, hydrogens last

**CC[C@@H](O)[C@@H](O)c1ccc(C(F)(F)F)cc1**

{"atoms": ["C", "C", "C", "O", "C", "O", "C", "C", "C", "C", "C", "F", "F", "F", "C", "C", "H", "H", "H", "H", "H", "H", "H", "H", "H", "H", "H", "H", "H"],
 "positions": [[-181.4, 52.8, -317.3], [-68.6, 73.2, -214.9], [28.1, -59.6, -202.5], [97.3, -74.9, -328.5], [169.5, -40.1, -108.8], [227.8, 70.3, -126.1], [81.1, -9.3, 47.2], [33.9, -130.7, 112.2], [-18.7, -134.5, 252.3], [-17.0, 5.4, 292.5], [-62.8, 11.0, 432.5], [-50.7, -95.8, 497.2], [-24.9, 104.3, 500.7], [-200.6, 49.2, 403.6], [31.9, 109.4, 235.0], [81.9, 102.6, 98.9], [-130.0, 46.2, -415.7], [-230.8, -46.1, -318.6], [-246.9, 136.5, -314.0], [-14.1, 147.2, -220.0], [-111.1, 78.9, -108.1], [-5.8, -146.9, -162.4], [38.6, -76.6, -418.8], [203.3, -127.6, -101.2], [230.9, 64.0, -233.5], [27.0, -229.8, 48.3], [-83.8, -215.0, 296.0], [42.3, 194.9, 282.3], [139.6, 166.9, 58.0]],
 "relaxed_positions": [[-174.0, 46.9, -309.6], [-64.2, 61.7, -205.1], [30.7, -56.9, -202.9], [98.9, -73.6, -327.3], [144.1, -43.2, -101.0], [226.3, 66.9, -133.6], [91.3, -26.9, 38.9], [33.5, -136.3, 103.3], [-20.5, -123.2, 230.4], [-15.8, 0.2, 294.5], [-78.3, 15.5, 429.8], [-68.4, -96.3, 502.6], [-22.1, 114.2, 500.4], [-209.2, 44.2, 420.8], [42.8, 109.5, 231.9], [96.3, 95.8, 104.3], [-134.7, 47.4, -411.4], [-229.6, -45.9, -295.1], [-244.9, 129.3, -303.2], [-6.5, 152.6, -222.6], [-109.3, 70.6, -106.2], [-25.5, -148.1, -179.2], [34.5, -70.0, -398.3], [202.4, -135.8, -106.0], [245.3, 58.3, -227.5], [31.3, -232.7, 54.2], [-64.8, -208.3, 280.0], [47.4, 204.7, 282.7], [142.8, 179.8, 55.1]],
 "forces": [[3.614, -1.559, -1.637], [-8.586, -17.034, 6.582], [5.317, 7.689, -2.224], [-2.763, -0.785, -5.434], [-20.398, 5.775, 6.837], [6.073, 5.665, -9.923], [2.428, -18.667, -8.512], [-2.907, -3.953, 1.842], [1.196, 3.683, -9.564], [-1.022, -9.783, 6.207], [-6.373, 1.512, -8.933], [-0.902, -5.097, 3.0], [4.362, 8.171, 6.227], [0.137, -2.21, 2.095], [2.721, 0.478, -8.657], [-4.719, 4.239, 11.815], [-0.806, 1.092, 0.265], [-0.11, 1.064, 1.485], [-1.258, 0.61, -0.385], [8.629, 12.042, -2.273], [0.312, 0.006, -2.404], [-3.001, -3.732, 0.753], [2.783, 0.167, 5.979], [6.273, -10.751, 0.683], [0.81, 1.97, 4.869], [0.681, 3.301, 2.193], [2.112, 1.531, -0.704], [0.326, 6.256, 3.777], [5.072, 8.315, -3.96]],
 "work": [[12.0], [111.0], [18.0], [-6.0], [277.0], [23.0], [212.0], [3.0], [124.0], [31.0], [65.0], [17.0], [46.0], [23.0], [28.0], [-16.0], [3.0], [17.0], [-6.0], [68.0], [-2.0], [25.0], [56.0], [40.0], [15.0], [3.0], [31.0], [32.0], [67.0]]}

Sum of the work: 1319 zJ. Energy above the relaxed shape: 1346 zJ

**C#CC(=O)CCC(=O)O**

{"atoms": ["C", "C", "C", "O", "C", "C", "C", "O", "O", "H", "H", "H", "H", "H", "H"],
 "positions": [[263.9, -124.6, -224.5], [158.3, -92.9, -171.2], [34.3, -50.0, -107.4], [-65.4, -119.9, -119.3], [41.3, 73.8, -22.3], [-86.6, 102.7, 49.4], [-109.9, -3.1, 158.7], [-28.4, -78.6, 201.1], [-238.7, 0.9, 201.8], [353.6, -148.9, -274.3], [122.2, 59.6, 45.1], [70.0, 155.1, -90.5], [-173.7, 100.5, -17.4], [-85.7, 200.3, 98.7], [-247.4, -66.1, 270.5]],
 "relaxed_positions": [[261.7, -122.9, -225.4], [157.8, -93.0, -172.1], [34.0, -53.1, -106.4], [-68.1, -116.9, -120.0], [41.9, 72.6, -23.2], [-87.8, 99.3, 50.2], [-112.1, -3.2, 157.6], [-29.1, -77.8, 202.5], [-239.0, 0.1, 201.9], [352.2, -151.3, -273.2], [125.2, 62.0, 46.3], [66.8, 154.9, -90.3], [-172.9, 99.0, -17.5], [-85.1, 197.0, 98.6], [-245.4, -66.7, 271.2]],
 "forces": [[-2.874, 1.027, 1.348], [2.362, -0.181, -1.183], [-0.795, -2.159, 0.113], [0.723, 1.267, 0.14], [-0.353, 0.603, -2.043], [-1.174, -0.868, 1.111], [-1.641, 1.619, -1.297], [0.934, -0.742, 0.552], [0.594, 0.134, -0.173], [0.469, -0.271, -0.176], [1.23, -0.089, 1.055], [-0.082, -0.043, 0.365], [0.421, 0.009, 0.247], [0.132, -0.171, -0.142], [0.052, -0.137, 0.083]],
 "work": [[3.0], [0.0], [4.0], [1.0], [0.0], [3.0], [2.0], [0.0], [0.0], [0.0], [2.0], [0.0], [0.0], [0.0], [0.0]]}

Sum of the work: 16 zJ. Energy above the relaxed shape: 16 zJ

**CC(=O)OC[C@@H](C#N)[Si](C)(C)C**

{"atoms": ["C", "C", "O", "O", "C", "C", "C", "N", "Si", "C", "C", "C", "H", "H", "H", "H", "H", "H", "H", "H", "H", "H", "H", "H", "H", "H", "H"],
 "positions": [[399.1, 83.9, -175.9], [260.9, 102.4, -121.2], [155.8, 181.4, -181.5], [245.2, 34.0, -6.1], [114.6, 42.4, 52.3], [13.7, -47.2, -18.4], [52.6, -187.3, -9.8], [79.0, -299.5, 1.2], [-163.6, -27.1, 50.9], [-159.7, -66.5, 232.8], [-272.3, -146.3, -41.7], [-215.1, 149.4, 20.4], [412.0, 146.7, -263.3], [472.8, 108.7, -99.9], [413.1, -20.6, -202.8], [80.8, 145.8, 48.8], [128.7, 11.1, 155.5], [9.6, -18.6, -123.8], [-99.0, 4.9, 288.6], [-119.4, -166.4, 250.0], [-260.5, -63.6, 274.5], [-272.3, -125.0, -148.6], [-375.3, -139.6, -6.3], [-238.3, -249.0, -27.7], [-319.8, 163.5, 47.6], [-156.1, 219.7, 79.1], [-204.0, 176.0, -84.8]],
 "relaxed_positions": [[399.1, 83.9, -175.9], [260.9, 102.4, -121.2], [173.4, 168.1, -171.5], [245.2, 34.0, -6.1], [114.6, 42.4, 52.3], [13.7, -47.2, -18.4], [52.6, -187.3, -9.8], [79.0, -299.5, 1.2], [-163.6, -27.1, 50.9], [-159.7, -66.5, 232.8], [-272.3, -146.3, -41.7], [-215.1, 149.4, 20.4], [412.0, 146.7, -263.3], [472.8, 108.7, -99.9], [413.1, -20.6, -202.8], [80.8, 145.8, 48.8], [128.7, 11.1, 155.5], [9.6, -18.6, -123.8], [-99.0, 4.9, 288.6], [-119.4, -166.4, 250.0], [-260.5, -63.6, 274.5], [-272.3, -125.0, -148.6], [-375.3, -139.6, -6.3], [-238.3, -249.0, -27.7], [-319.8, 163.5, 47.6], [-156.1, 219.7, 79.1], [-204.0, 176.0, -84.8]],
 "forces": [[-0.769, 0.593, -0.383], [-8.559, 5.627, -3.635], [10.084, -7.754, 5.995], [-0.264, 1.545, -2.256], [-0.633, 0.003, 0.315], [0.132, 0.008, -0.016], [0.028, -0.114, 0.032], [-0.013, 0.081, -0.009], [-0.079, 0.079, -0.048], [-0.032, 0.001, 0.011], [0.037, -0.013, 0.035], [0.04, -0.065, -0.015], [0.027, -0.014, -0.014], [-0.095, 0.048, 0.083], [-0.097, -0.067, -0.002], [0.09, -0.026, -0.098], [0.053, -0.028, -0.015], [0.016, 0.07, 0.007], [0.007, 0.001, 0.0], [0.01, -0.023, 0.013], [0.021, -0.002, -0.006], [0.0, 0.009, -0.024], [0.004, 0.004, 0.005], [-0.008, 0.005, -0.004], [-0.038, -0.003, 0.019], [0.02, 0.031, 0.002], [0.014, 0.003, 0.007]],
 "work": [[0.0], [0.0], [170.0], [0.0], [0.0], [0.0], [0.0], [0.0], [0.0], [0.0], [0.0], [0.0], [0.0], [0.0], [0.0], [0.0], [0.0], [0.0], [0.0], [0.0], [0.0], [0.0], [0.0], [0.0], [0.0], [0.0], [0.0]]}

Sum of the work: 170 zJ. Energy above the relaxed shape: 223 zJ

**C(=N/CC1CC1)/C1CC1**

{"atoms": ["C", "N", "C", "C", "C", "C", "C", "C", "C", "H", "H", "H", "H", "H", "H", "H", "H", "H", "H", "H", "H", "H"],
 "positions": [[57.6, -65.1, -114.1], [-36.5, 39.7, -72.7], [-52.1, 56.2, 94.6], [-145.1, 148.3, 126.8], [-261.6, 169.0, 32.0], [-165.1, 280.1, 58.8], [141.2, -133.4, -25.6], [176.5, -274.6, -79.9], [259.6, -187.2, -74.2], [55.8, -79.6, -213.5], [-59.7, -43.9, 136.6], [48.4, 62.5, 126.5], [-156.0, 164.0, 233.1], [-356.2, 205.0, 77.1], [-275.5, 97.6, -57.9], [-102.1, 288.2, -58.8], [-189.9, 377.2, 72.0], [149.9, -121.9, 97.8], [117.6, -308.9, -165.4], [185.4, -335.5, 10.2], [308.3, -134.4, -194.5], [361.7, -190.4, -7.4]],
 "relaxed_positions": [[51.3, -51.9, -99.4], [-32.1, 33.1, -55.2], [-43.2, 50.5, 89.2], [-148.3, 153.1, 123.6], [-272.9, 164.3, 40.9], [-168.7, 273.0, 36.0], [143.0, -139.3, -23.8], [167.8, -277.7, -79.6], [274.6, -174.3, -89.7], [57.0, -63.0, -207.9], [-69.1, -44.8, 136.5], [53.2, 82.3, 130.5], [-160.0, 169.2, 229.9], [-365.9, 184.9, 91.6], [-279.4, 100.3, -45.8], [-109.2, 278.4, -53.8], [-191.1, 367.3, 83.6], [143.7, -129.6, 83.6], [114.4, -304.2, -169.7], [180.2, -357.8, -8.5], [293.7, -130.6, -186.6], [360.9, -183.1, -25.5]],
 "forces": [[-8.781, 11.225, 8.97], [4.847, -6.791, 1.051], [8.485, -8.441, -7.832], [-6.764, 7.682, 3.094], [-4.161, -0.588, 1.301], [6.471, -4.745, -13.157], [-1.731, 0.066, 7.979], [-18.095, -19.324, 2.454], [31.064, 20.304, -7.024], [0.492, -0.938, -5.33], [-2.411, -0.644, -0.409], [2.208, 2.693, 0.652], [-0.999, -0.867, 0.482], [0.453, -1.893, -0.18], [1.248, 2.941, 2.285], [-1.702, -0.392, 5.949], [-1.642, 3.87, 2.939], [-1.709, -0.192, -5.886], [0.732, -0.101, 0.731], [-1.256, -1.733, -1.2], [-2.356, -2.186, 5.591], [-4.391, 0.057, -2.454]],
 "work": [[168.0], [42.0], [83.0], [24.0], [31.0], [155.0], [5.0], [109.0], [418.0], [-22.0], [12.0], [33.0], [-1.0], [16.0], [15.0], [23.0], [-1.0], [48.0], [-3.0], [34.0], [35.0], [24.0]]}

Sum of the work: 1248 zJ. Energy above the relaxed shape: 1298 zJ

**C[Si](C)(C)[C@@H]1N[C@@H]1CCl**

{"atoms": ["C", "Si", "C", "C", "C", "N", "C", "C", "Cl", "H", "H", "H", "H", "H", "H", "H", "H", "H", "H", "H", "H", "H", "H"],
 "positions": [[96.5, 75.7, -140.6], [51.6, -73.2, -39.7], [2.1, -214.6, -130.6], [193.7, -95.0, 98.6], [-92.7, -37.2, 63.9], [-209.0, 37.5, -4.3], [-147.0, 98.2, 108.9], [-89.9, 220.5, 83.3], [48.2, 256.8, 192.4], [181.8, 41.1, -206.5], [151.7, 144.5, -99.0], [11.3, 109.7, -195.7], [-29.8, -297.6, -64.3], [-80.8, -188.2, -194.6], [90.3, -249.7, -198.3], [226.6, -20.1, 144.4], [296.2, -126.9, 26.0], [152.8, -192.5, 148.2], [-133.4, -111.2, 146.9], [-292.3, -9.7, 30.8], [-208.6, 88.1, 216.2], [-130.3, 316.5, 91.1], [-52.5, 243.3, -27.6]],
 "relaxed_positions": [[99.8, 70.4, -148.9], [51.4, -68.4, -34.0], [7.7, -219.1, -135.3], [191.3, -107.6, 83.0], [-101.0, -29.5, 68.3], [-217.0, 36.4, 0.3], [-152.8, 101.9, 114.3], [-85.6, 231.4, 82.0], [56.9, 257.2, 187.2], [175.4, 34.2, -218.8], [142.5, 155.0, -95.0], [14.4, 105.0, -207.3], [-20.7, -303.1, -71.7], [-75.8, -197.9, -202.2], [92.4, -250.9, -196.4], [216.1, -20.5, 143.8], [280.7, -137.2, 27.9], [165.2, -189.4, 150.3], [-128.7, -110.2, 135.9], [-303.6, -7.0, 30.1], [-206.0, 101.2, 208.8], [-152.0, 315.8, 98.5], [-51.0, 232.2, -20.7]],
 "forces": [[-1.012, -7.407, -4.753], [4.052, 4.338, 4.977], [2.326, -4.583, -3.045], [-2.567, -14.897, -12.613], [-4.407, 0.773, 3.94], [-1.188, -2.62, 0.153], [-4.977, -5.734, 5.843], [7.324, 7.5, -5.452], [1.227, -0.571, 0.423], [-2.019, -0.349, -0.473], [3.111, 6.588, 5.003], [-0.225, 0.71, -0.956], [0.461, 0.644, -0.764], [-0.387, 0.039, -0.381], [-2.582, 0.472, 1.698], [3.12, 9.768, 7.168], [-4.408, 0.655, 3.326], [2.256, 3.136, -0.165], [1.82, 1.705, -3.187], [-0.078, 0.403, -0.898], [2.733, 0.811, -4.506], [-3.998, 1.186, 1.247], [-0.584, -2.567, 3.415]],
 "work": [[38.0], [24.0], [24.0], [195.0], [30.0], [7.0], [20.0], [60.0], [4.0], [11.0], [30.0], [4.0], [3.0], [0.0], [-1.0], [-20.0], [34.0], [19.0], [23.0], [1.0], [26.0], [48.0], [26.0]]}

Sum of the work: 603 zJ. Energy above the relaxed shape: 614 zJ